# Enthalpies of homolysis (computed, isolated molecules, 298.15 K, from a machine-learned potential, ±2 kJ/mol)

## CCc1cc2cccc(S(C)(=O)=O)c2[nH]1

| bond | radicals formed | enthalpy of homolysis (kJ/mol) |
| --- | --- | --- |
| C-S | CCc1cc2cccc([S](=O)=O)c2[nH]1 + [CH3] | 301 |
| C-C | [CH3] + [CH2]c1cc2cccc(S(C)(=O)=O)c2[nH]1 | 315 |
| C-H | C[CH]c1cc2cccc(S(C)(=O)=O)c2[nH]1 + [H] | 355 |
| C-S | CCc1cc2ccc[c]c2[nH]1 + C[S](=O)=O | 370 |
| N-H | CCC1=Cc2cccc(S(C)(=O)=O)c2[N]1 + [H] | 406 |
| C-H | [CH2]Cc1cc2cccc(S(C)(=O)=O)c2[nH]1 + [H] | 425 |
| C-H | [CH2]S(=O)(=O)c1cccc2cc(CC)[nH]c12 + [H] | 435 |
| C-C | [CH2]C + CS(=O)(=O)c1cccc2c[c][nH]c12 | 464 |
| C-H | CCc1cc2[c]ccc(S(C)(=O)=O)c2[nH]1 + [H] | 473 |
| C-H | CCc1cc2c[c]cc(S(C)(=O)=O)c2[nH]1 + [H] | 475 |
| C-H | CCc1cc2cc[c]c(S(C)(=O)=O)c2[nH]1 + [H] | 480 |
| C-H | CCc1[c]c2cccc(S(C)(=O)=O)c2[nH]1 + [H] | 502 |

## CCc1cc2cccc(SC)c2[nH]1

| bond | radicals formed | enthalpy of homolysis (kJ/mol) |
| --- | --- | --- |
| C-S | CCc1cc2cccc([S])c2[nH]1 + [CH3] | 262 |
| C-C | [CH3] + [CH2]c1cc2cccc(SC)c2[nH]1 | 313 |
| C-H | C[CH]c1cc2cccc(SC)c2[nH]1 + [H] | 355 |
| C-S | CCc1cc2ccc[c]c2[nH]1 + C[S] | 372 |
| N-H | CCC1=Cc2cccc(SC)c2[N]1 + [H] | 384 |
| C-H | [CH2]Sc1cccc2cc(CC)[nH]c12 + [H] | 392 |
| C-H | [CH2]Cc1cc2cccc(SC)c2[nH]1 + [H] | 425 |
| C-C | [CH2]C + CSc1cccc2c[c][nH]c12 | 462 |
| C-H | CCc1cc2c[c]cc(SC)c2[nH]1 + [H] | 472 |
| C-H | CCc1cc2[c]ccc(SC)c2[nH]1 + [H] | 473 |
| C-H | CCc1cc2cc[c]c(SC)c2[nH]1 + [H] | 476 |
| C-H | CCc1[c]c2cccc(SC)c2[nH]1 + [H] | 500 |